# Bond strengths, calculated (isolated molecules, 298.15 K, machine-learned potential, ±0.5 kcal/mol)

## C=C(C)C1C=COC=C1

| bond | radicals formed | bond dissociation enthalpy (kcal/mol) |
| --- | --- | --- |
| C-H | C=C(C)C1C=[C]OC=C1 + [H] | 113.3 |
| C-H | C=C(C)C1[C]=COC=C1 + [H] | 113.3 |
| C-H | [CH]=C(C)C1C=COC=C1 + [H] | 111.8 |
| C-C | C=[C]C1C=COC=C1 + [CH3] | 100.8 |
| C-H | [CH2]C(=C)C1C=COC=C1 + [H] | 88.8 |
| C-C | C=[C]C + [CH]1C=COC=C1 | 73.1 |
| C-H | C=C(C)[C]1C=COC=C1 + [H] | 67.8 |

## C=CC1C=COC=C1

| bond | radicals formed | bond dissociation enthalpy (kcal/mol) |
| --- | --- | --- |
| C-H | C=CC1[C]=COC=C1 + [H] | 113.5 |
| C-H | C=CC1C=[C]OC=C1 + [H] | 113.5 |
| C-H | [CH]=CC1C=COC=C1 + [H] | 111.2 |
| C-H | C=[C]C1C=COC=C1 + [H] | 108.9 |
| C-C | [CH]=C + [CH]1C=COC=C1 | 74.7 |
| C-H | C=C[C]1C=COC=C1 + [H] | 65.8 |

## C=CCC1C=COC=C1

| bond | radicals formed | bond dissociation enthalpy (kcal/mol) |
| --- | --- | --- |
| C-H | C=CCC1C=[C]OC=C1 + [H] | 113.5 |
| C-H | C=CCC1[C]=COC=C1 + [H] | 113.2 |
| C-H | [CH]=CCC1C=COC=C1 + [H] | 111.3 |
| C-H | C=[C]CC1C=COC=C1 + [H] | 107.7 |
| C-C | [CH]=C + [CH2]C1C=COC=C1 | 101.3 |
| C-H | C=C[CH]C1C=COC=C1 + [H] | 86.2 |
| C-H | C=CC[C]1C=COC=C1 + [H] | 74.3 |
| C-C | [CH2]C=C + [CH]1C=COC=C1 | 49.6 |